# Conformers of CP(C)/C=C(/[SiH3])C1CC1, computed (isolated molecules, atoms numbered as in the SMILES, hydrogens last, ±0.4 kJ/mol)

{"conformer": "1", "shape": "C1-P2-C4-C5 75°; C4-C5-C7-C8 -121°", "delta_e_kj_per_mol": 0.0}
{"conformer": "2", "shape": "C1-P2-C4-C5 -60°; C4-C5-C7-C8 -49°", "delta_e_kj_per_mol": 3.7}
{"conformer": "3", "shape": "C1-P2-C4-C5 146°; C4-C5-C7-C8 126°", "delta_e_kj_per_mol": 9.1}
{"conformer": "4", "shape": "C1-P2-C4-C5 111°; C4-C5-C7-C8 -62°", "delta_e_kj_per_mol": 9.3}
{"conformer": "5", "shape": "C1-P2-C4-C5 -145°; C4-C5-C7-C8 39°", "delta_e_kj_per_mol": 11.2}